A relaxed molecule, calculated positions (Å). Atoms in the order of the SMILES, hydrogens last

C#CC/C(=N\C)OC(F)(F)F

atom x y z
C1 -2.38 -0.23 2.00
C2 -1.91 -0.38 0.90
C3 -1.31 -0.55 -0.42
C4 0.06 0.07 -0.49
N5 1.17 -0.36 -0.10
C6 1.26 -1.64 0.56
O7 -0.05 1.32 -1.09
C8 1.04 2.14 -1.15
F9 2.01 1.64 -1.90
F10 0.62 3.26 -1.71
F11 1.52 2.43 0.04
H12 -2.79 -0.11 2.97
H13 -1.94 -0.08 -1.18
H14 -1.24 -1.61 -0.66
H15 1.67 -1.48 1.56
H16 0.31 -2.17 0.66
H17 1.96 -2.27 0.01

Double bond: C4=N5
Triple bond: C1#C2

Angles: C1–C2–C3 179°, C2–C3–C4 112°, C3–C4–N5 131°, C3–C4–O7 109°, N5–C4–O7 121°, C4–N5–C6 120°, C4–O7–C8 120°, O7–C8–F9 113°, O7–C8–F10 106°, O7–C8–F11 113°, F9–C8–F10 108°, F9–C8–F11 109°, F10–C8–F11 108°

C4=N5 E: O7 and C6 on opposite sides